## Computed tautomeric equilibria (isolated molecules, 298.15 K, from a machine-learned potential, ±1.7 kJ/mol)

tautomer A,tautomer B,ΔH (A to B) (kJ/mol),ΔG (A to B) (kJ/mol),B at equilibrium (%)
CC(=O)CC(=O)OCCl,CC(=O)C=C(O)OCCl,23.4,26.3,<1
CC(=O)CC(=O)OCCl,CC(O)=CC(=O)OCCl,-6.0,-1.9,69
CC(=O)CC(=O)OCCl,C=C(O)CC(=O)OCCl,42.2,46.1,<1
CC(=O)CC(=O)OCCl,C=C(O)C=C(O)OCCl,130.0,131.3,<1